Electron affinities of radicals (computed, isolated molecules, 298.15 K, ±0.5 kcal/mol)

radical	anion	electron affinity (kcal/mol)
C[N]C(=O)C(N)C1CCC1	C[N-]C(=O)C(N)C1CCC1	65.6
CNC(=O)[C](N)C1CCC1	CNC(=O)[C-](N)C1CCC1	23.6
CNC(=O)C([NH])C1CCC1	CNC(=O)C([NH-])C1CCC1	37.5
[CH2]C(=O)NC(Cc1ccc(F)cc1)N=O	[CH2-]C(=O)NC(Cc1ccc(F)cc1)N=O	47.9
[O]B(O)C1C=CCCC1Cl	[O-]B(O)C1C=CCCC1Cl	81.5
[CH2]C(=O)CC(=O)NCC(C)C	[CH2-]C(=O)CC(=O)NCC(C)C	59.0
CC(=O)[CH]C(=O)NCC(C)C	CC(=O)[CH-]C(=O)NCC(C)C	64.2
CC(=O)CC(=O)[N]CC(C)C	CC(=O)CC(=O)[N-]CC(C)C	71.3
CNC(C)(F)c1cnc([N]c2ncsn2)cn1	CNC(C)(F)c1cnc([N-]c2ncsn2)cn1	69.9